# Calculated geometry (isolated molecules, Å, at the energy minimum)

## NC(=O)c1cccc(OC(F)(F)F)c1, C8H6F3NO2

Rotational constants (GHz): 1.241, 0.426, 0.339

20
NC(=O)c1cccc(OC(F)(F)F)c1
H 3.6886 -1.0860 1.9156
O -1.8018 0.6868 -1.8259
H 2.1439 -1.7623 2.2302
C -2.0443 -0.1143 0.3446
F -0.2576 0.1762 -3.3505
F -1.9357 1.4301 -3.8353
H -3.1070 -0.0768 0.1563
C 2.1919 -0.1846 0.9104
C -1.1675 0.2837 -0.6583
C 0.2028 0.2636 -0.4683
C -1.0803 1.1133 -2.8822
H 0.9070 0.5824 -1.2200
H -2.2154 -0.8338 2.3485
O 2.9072 0.5105 0.2164
H 0.2232 -0.8818 2.7355
C 0.7013 -0.1830 0.7563
F -0.3462 2.1867 -2.6001
C -0.1621 -0.5796 1.7723
N 2.6888 -0.9917 1.8928
C -1.5369 -0.5393 1.5615

## NCc1cccc(-c2ccccc2)c1, C13H13N

Rotational constants (GHz): 1.534, 0.366, 0.319

27
NCc1cccc(-c2ccccc2)c1
C 1.9768 1.3281 0.1704
H -1.4889 -3.0251 1.7198
H -4.2907 -0.2500 -1.2141
C 3.7292 -0.5004 -0.9664
C -0.0407 -1.6664 0.9149
C -0.9050 0.4340 0.1343
H 1.3045 2.0377 0.6334
H -3.0495 1.9908 0.1870
H -0.7435 1.4028 -0.3239
C -2.2005 0.0511 0.4737
C 3.2592 1.7248 -0.1895
C 1.5531 0.0120 -0.0325
C 4.1400 0.8120 -0.7595
H 0.7956 -2.3245 1.1072
H 5.1372 1.1205 -1.0393
N -3.9835 0.7129 -1.1548
H 2.1265 -1.9129 -0.7897
C -1.3271 -2.0573 1.2656
C -2.4023 -1.2039 1.0470
C 0.1869 -0.4116 0.3443
H -4.1442 0.8281 0.9115
C 2.4472 -0.8964 -0.6055
H 4.4039 -1.2146 -1.4170
H -3.2846 0.8254 -1.8791
H 3.5729 2.7448 -0.0172
H -3.4030 -1.5110 1.3248
C -3.3692 0.9491 0.1544

## NCc1cccc(C=O)c1, C8H9NO

Rotational constants (GHz): 2.459, 0.871, 0.657

19
NCc1cccc(C=O)c1
C -0.8308 -0.1764 -1.4174
H -0.8174 3.1211 -0.5918
H 0.6928 -3.5818 1.0530
H -1.2469 -0.8563 -2.1500
C 0.5020 0.2089 0.5342
H -0.5613 -2.6145 1.4211
O 0.6011 3.6747 1.4964
C -1.1249 1.1855 -1.4961
C 0.3306 -2.1456 -0.3558
H -1.7644 1.5512 -2.2868
H 1.3265 -2.2916 -0.7787
C 0.7780 2.4778 1.4757
C -0.0131 -0.6790 -0.4099
H 1.1256 -0.1722 1.3330
C -0.6052 2.0621 -0.5595
N 0.3690 -2.6251 1.0232
H 1.3976 1.9855 2.2465
C 0.2102 1.5665 0.4602
H -0.3696 -2.6909 -0.9973

## NCc1cccc(O)c1, C7H9NO

Rotational constants (GHz): 2.782, 1.246, 0.884

18
NCc1cccc(O)c1
H -2.1294 -1.2604 -0.0378
C 0.7052 0.5861 -0.1604
C -1.4919 -0.3883 -0.0935
H 2.1770 -2.8532 0.6284
O 0.8973 2.9851 -0.2696
C -0.1092 -0.5437 -0.1023
N 1.7439 -1.9421 0.6891
H 1.7809 0.4620 -0.1532
H -3.1264 1.0004 -0.1479
C 0.5048 -1.9205 -0.0859
H -0.2503 -2.6303 0.2671
C 0.1375 1.8524 -0.2140
H -1.6626 3.0061 -0.2543
C -1.2447 2.0112 -0.2136
H 1.8232 2.7341 -0.2558
C -2.0516 0.8848 -0.1535
H 1.5405 -1.7762 1.6665
H 0.7558 -2.2075 -1.1092